Calculated isomers of C12H18Si (isolated molecules, 298.15 K, ±0.2 kcal/mol):

isomer: enthalpy above the lowest of these (kcal/mol)
Cc1ccc([C@@H]2CC[C@@H]([SiH3])C2)cc1: 0.1
Cc1ccc([C@@H]2CC[C@H]([SiH3])C2)cc1: 0.0